## Conformers, calculated (isolated molecules, atoms numbered as in the SMILES, hydrogens last, machine-learned potential, ±0.1 kcal/mol)

### C[P@](C/C=C/C=O)c1ccccc1

conformer	shape	ΔE (kcal/mol)
1	C1-P2-C3-C4 -58°; P2-C3-C4-C5 103°; C4-C5-C6-O7 180°; C1-P2-C8-C9 2°	0.00
2	C1-P2-C3-C4 -48°; P2-C3-C4-C5 -91°; C4-C5-C6-O7 -178°; C1-P2-C8-C9 6°	0.58
3	C1-P2-C3-C4 -49°; P2-C3-C4-C5 -92°; C4-C5-C6-O7 -179°; C1-P2-C8-C9 3°	0.59
4	C1-P2-C3-C4 -175°; P2-C3-C4-C5 105°; C4-C5-C6-O7 -179°; C1-P2-C8-C9 -138°	0.68
5	C1-P2-C3-C4 77°; P2-C3-C4-C5 -108°; C4-C5-C6-O7 -179°; C1-P2-C8-C9 -132°	0.97

### C[P@](C/C=C\C=O)c1ccccc1

conformer	shape	ΔE (kcal/mol)
1	C1-P2-C3-C4 -43°; P2-C3-C4-C5 -91°; C4-C5-C6-O7 176°; C1-P2-C8-C9 13°	0.00
2	C1-P2-C3-C4 180°; P2-C3-C4-C5 98°; C4-C5-C6-O7 -178°; C1-P2-C8-C9 20°	0.09
3	C1-P2-C3-C4 -56°; P2-C3-C4-C5 99°; C4-C5-C6-O7 -9°; C1-P2-C8-C9 -2°	0.19
4	C1-P2-C3-C4 76°; P2-C3-C4-C5 -105°; C4-C5-C6-O7 177°; C1-P2-C8-C9 -134°	1.19
5	C1-P2-C3-C4 -56°; P2-C3-C4-C5 -108°; C4-C5-C6-O7 -1°; C1-P2-C8-C9 172°	1.41

### C[P@](C/C=C/c1ccccc1)c1nccc(C#N)n1

conformer	shape	ΔE (kcal/mol)
1	C1-P2-C3-C4 -55°; P2-C3-C4-C5 -107°; C4-C5-C6-C7 14°; C1-P2-C12-N13 -29°	0.00
2	C1-P2-C3-C4 -55°; P2-C3-C4-C5 -107°; C4-C5-C6-C7 -14°; C1-P2-C12-N13 161°	0.44
3	C1-P2-C3-C4 -50°; P2-C3-C4-C5 106°; C4-C5-C6-C7 -166°; C1-P2-C12-N13 151°	0.72
4	C1-P2-C3-C4 -54°; P2-C3-C4-C5 101°; C4-C5-C6-C7 -15°; C1-P2-C12-N13 152°	0.81
5	C1-P2-C3-C4 75°; P2-C3-C4-C5 -112°; C4-C5-C6-C7 -12°; C1-P2-C12-N13 -41°	1.58

### C[P@](C/C=N/O)C1(/C=C/c2ccnc(C(N)=O)c2)CCNCC1

conformer	shape	ΔE (kcal/mol)
1	C1-P2-C3-C4 -21°; P2-C3-C4-N5 -113°; C4-N5-O6-H30 -171°; C1-P2-C7-C8 64°; P2-C7-C8-C9 -103°; P2 on C7 axial; C8 on C7 equatorial	0.00
2	C1-P2-C3-C4 -27°; P2-C3-C4-N5 99°; C4-N5-O6-H30 -178°; C1-P2-C7-C8 65°; P2-C7-C8-C9 -99°; P2 on C7 axial; C8 on C7 equatorial	0.60
3	C1-P2-C3-C4 58°; P2-C3-C4-N5 107°; C4-N5-O6-H30 -179°; C1-P2-C7-C8 39°; P2-C7-C8-C9 104°; P2 on C7 axial; C8 on C7 equatorial	1.11
4	C1-P2-C3-C4 81°; P2-C3-C4-N5 -108°; C4-N5-O6-H30 178°; C1-P2-C7-C8 64°; P2-C7-C8-C9 -100°	4.28
5	C1-P2-C3-C4 59°; P2-C3-C4-N5 105°; C4-N5-O6-H30 -179°; C1-P2-C7-C8 155°; P2-C7-C8-C9 -120°; P2 on C7 axial; C8 on C7 equatorial	5.12

### C[P@](C/C=N/O)[C@H]1C[C@H](O)C[C@H]1O[C@H]1CNCS1

conformer	shape	ΔE (kcal/mol)
1	C1-P2-C3-C4 -147°; P2-C3-C4-N5 -114°; C4-N5-O6-H25 -180°; C1-P2-C7-C8 -73°; C8-C9-O10-H30 61°	0.00
2	C1-P2-C3-C4 72°; P2-C3-C4-N5 -112°; C4-N5-O6-H25 179°; C1-P2-C7-C8 48°; C8-C9-O10-H30 62°	0.66
3	C1-P2-C3-C4 65°; P2-C3-C4-N5 109°; C4-N5-O6-H25 -180°; C1-P2-C7-C8 164°; C8-C9-O10-H30 69°	0.91
4	C1-P2-C3-C4 -56°; P2-C3-C4-N5 -109°; C4-N5-O6-H25 177°; C1-P2-C7-C8 168°; C8-C9-O10-H30 63°	1.72
5	C1-P2-C3-C4 72°; P2-C3-C4-N5 112°; C4-N5-O6-H25 180°; C1-P2-C7-C8 172°; C8-C9-O10-H30 173°	3.11

### C[P@](C/C=N/O)[C@H]1C[C@H](O)C[C@H]1O[C@@H]1CNCS1

conformer	shape	ΔE (kcal/mol)
1	C1-P2-C3-C4 -53°; P2-C3-C4-N5 -107°; C4-N5-O6-H25 180°; C1-P2-C7-C8 168°; C8-C9-O10-H30 58°	0.00
2	C1-P2-C3-C4 -50°; P2-C3-C4-N5 -104°; C4-N5-O6-H25 -180°; C1-P2-C7-C8 178°; C8-C9-O10-H30 67°	1.12
3	C1-P2-C3-C4 -55°; P2-C3-C4-N5 103°; C4-N5-O6-H25 -179°; C1-P2-C7-C8 171°; C8-C9-O10-H30 69°	1.35
4	C1-P2-C3-C4 -43°; P2-C3-C4-N5 -119°; C4-N5-O6-H25 174°; C1-P2-C7-C8 -63°; C8-C9-O10-H30 177°	2.09
5	C1-P2-C3-C4 71°; P2-C3-C4-N5 -111°; C4-N5-O6-H25 179°; C1-P2-C7-C8 166°; C8-C9-O10-H30 -64°	3.52